Tautomeric equilibria (computed, isolated molecules, 298.15 K, ±0.02 eV)

tautomer A          tautomer B        ΔH (A to B) (eV)  ΔG (A to B) (eV)  B at equilibrium (%)
OCC1CCC(O)=C(Cl)C1  O=C1CCC(CO)CC1Cl  -0.226            -0.223            >99
OCC1CC=C(O)C(Cl)C1  O=C1CCC(CO)CC1Cl  -0.346            -0.345            >99